# Computed conformers (gas phase, atoms numbered as in the SMILES, hydrogens last, machine-learned potential, ±0.1 kcal/mol)

## C#C[C@@H](F)C[N+](=O)[O-]

conformer,shape,ΔE (kcal/mol)
1,C2-C3-C5-N6 175°; C3-C5-N6-O7 136°,0.00
2,C2-C3-C5-N6 64°; C3-C5-N6-O7 49°,1.05
3,C2-C3-C5-N6 -58°; C3-C5-N6-O7 87°,2.81

## C#C[C@@H](F)Cc1ccc(C#N)cc1

conformer,shape,ΔE (kcal/mol)
1,C2-C3-C5-C6 -57°; C3-C5-C6-C7 98°,0.00
2,C2-C3-C5-C6 67°; C3-C5-C6-C7 -93°,0.01
3,C2-C3-C5-C6 177°; C3-C5-C6-C7 83°,0.08

## C#C[C@@H](F)Cc1ccc(C)cc1

conformer,shape,ΔE (kcal/mol)
1,C2-C3-C5-C6 67°; C3-C5-C6-C7 85°,0.00
2,C2-C3-C5-C6 176°; C3-C5-C6-C7 83°,0.24
3,C2-C3-C5-C6 -58°; C3-C5-C6-C7 98°,0.52